**Geometry of CCOc1ccc2c(ccc3ncsc32)c1, C13H11NOS, computed (gas phase, Å, at the energy minimum)**

27
CCOc1ccc2c(ccc3ncsc32)c1
H 0.5061 1.7811 0.6307
H -4.1768 1.1387 0.3049
H 2.5152 1.8323 1.6510
H 5.0003 1.7937 -0.1341
C -2.0376 1.0300 0.3068
C 4.5072 1.9197 0.8271
C -1.0168 -1.0857 -0.4247
C -4.4905 -2.5945 -1.0264
H -1.8986 2.0407 0.6672
H 2.5872 2.4353 -0.0135
H 2.2845 -1.9037 -0.6387
C 3.0197 1.7169 0.6880
S -2.8425 -3.1159 -1.1849
C 1.3887 -1.3281 -0.4551
O 2.8150 0.3976 0.2011
H 4.9241 1.2001 1.5283
C -0.8770 0.2398 0.0503
C 1.5314 -0.0042 0.0222
N -4.6769 -1.3879 -0.5989
H -5.2941 -3.2687 -1.2800
C 0.4200 0.7675 0.2686
C -3.4564 -0.7831 -0.3624
H 4.7125 2.9235 1.1952
C -2.3368 -1.5665 -0.6222
H 0.0450 -2.8672 -1.0375
C 0.1451 -1.8531 -0.6727
C -3.2980 0.5417 0.1101

Rotational constants (GHz): 1.474, 0.240, 0.207